Calculated bond dissociation enthalpy by substituent (gas phase, 298.15 K, ±2 kJ/mol)

| substituent | molecule | product | bond dissociation enthalpy (kJ/mol) |
| --- | --- | --- | --- |
| acetyl | CC(=O)CC(=O)CP(C)C | CC(=O)CC(=O)[CH]P(C)C + [H] | 368 |
| hydroxymethyl | CP(C)CC(=O)CCO | CP(C)[CH]C(=O)CCO + [H] | 371 |
| methylthio | CSCC(=O)CP(C)C | CSCC(=O)[CH]P(C)C + [H] | 371 |
| 2-furyl | CP(C)CC(=O)Cc1ccco1 | CP(C)[CH]C(=O)Cc1ccco1 + [H] | 372 |
| 4-chlorophenyl | CP(C)CC(=O)Cc1ccc(Cl)cc1 | CP(C)[CH]C(=O)Cc1ccc(Cl)cc1 + [H] | 372 |
| methoxycarbonyl | COC(=O)CC(=O)CP(C)C | COC(=O)CC(=O)[CH]P(C)C + [H] | 373 |
| H | CC(=O)CP(C)C | CC(=O)[CH]P(C)C + [H] | 373 |

| substituent | molecule | product | bond dissociation enthalpy (kJ/mol) |
| --- | --- | --- | --- |
| ethynyl | C#CCBCF | C#C[CH]BCF + [H] | 344 |
| 4-(trifluoromethyl)phenyl | FCBCc1ccc(C(F)(F)F)cc1 | FCB[CH]c1ccc(C(F)(F)F)cc1 + [H] | 345 |
| trifluoromethoxy | FCBCOC(F)(F)F | FCB[CH]OC(F)(F)F + [H] | 358 |
| cyclobutyl | FCBCC1CCC1 | FCB[CH]C1CCC1 + [H] | 371 |
| benzyl | FCBCCc1ccccc1 | FCB[CH]Cc1ccccc1 + [H] | 377 |
| H | CBCF | [CH2]BCF + [H] | 398 |

| substituent | molecule | product | bond dissociation enthalpy (kJ/mol) |
| --- | --- | --- | --- |
| dimethylphosphino | CP(C)CCC(N)Br | CP(C)CC[C](N)Br + [H] | 398 |
| 4-fluorophenyl | NC(Br)CCc1ccc(F)cc1 | N[C](Br)CCc1ccc(F)cc1 + [H] | 400 |
| 4-cyanophenyl | N#Cc1ccc(CCC(N)Br)cc1 | N#Cc1ccc(CC[C](N)Br)cc1 + [H] | 402 |
| H | CCC(N)Br | CC[C](N)Br + [H] | 402 |
| 4-(trifluoromethyl)phenyl | NC(Br)CCc1ccc(C(F)(F)F)cc1 | N[C](Br)CCc1ccc(C(F)(F)F)cc1 + [H] | 403 |
| mercapto | NC(Br)CCS | N[C](Br)CCS + [H] | 403 |